# Proton affinities of C=CC=CN, calculated (gas phase, 298.15 K, from a machine-learned potential, ±0.4 kcal/mol)

ion formed,atom,proton affinity (kcal/mol)
C=CC=C[NH3+],N,208.0